# Calculated tautomeric equilibria (isolated molecules, 298.15 K, ±0.014 to 0.03 eV)

tautomer A                              tautomer B                                ΔH (A to B) (eV)  ΔG (A to B) (eV)  B at equilibrium (%)
CC(=O)Oc1cc(C(C)(C)C)[nH]n1             CC(=O)Oc1cc(C(C)(C)C)n[nH]1               0.027             0.035             20
CC(=O)Oc1cc(C(C)(C)C)[nH]n1             C=C(O)Oc1cc(C(C)(C)C)n[nH]1               1.219             1.242             <1
CC(=O)Oc1cc(C(C)(C)C)[nH]n1             C=C(O)Oc1cc(C(C)(C)C)[nH]n1               0.987             1.026             <1
C=Cc1nnc[nH]1                           C=Cc1nc[nH]n1                             -0.260            -0.248            >99
C=Cc1nnc[nH]1                           C=Cc1ncn[nH]1                             -0.246            -0.239            >99
C=Cc1nnc[nH]1                           CC=C1N=CN=N1                              0.675             0.670             <1
CNC(=O)CSC                              CNC(O)=CSC                                0.821             0.859             <1
CNC(=O)CSC                              CN=C(O)CSC                                0.597             0.616             <1
FCc1cc(Br)n[nH]1                        FCc1cc(Br)[nH]n1                          0.019             0.011             39
O=C(CC1CC1)c1cccc(C2CC2)c1              OC(=CC1CC1)c1cccc(C2CC2)c1                0.418             0.419             <1
COOC[N+](=O)[O-]                        COOC=[N+]([O-])O                          0.731             0.707             <1
NC(=O)CC(=O)C=CCC1CC1                   N=C(O)CC(=O)C=CCC1CC1                     0.575             0.570             <1
NC(=O)CC(=O)C=CCC1CC1                   NC(=O)C=C(O)C=CCC1CC1                     -0.091            -0.102            98
NC(=O)CC(=O)C=CCC1CC1                   NC(=O)CC(O)=CC=CC1CC1                     0.257             0.256             <1
NC(=O)CC(=O)C=CCC1CC1                   N=C(O)CC(=O)CC=CC1CC1                     0.599             0.624             <1
CN(C)C1CCN(Cl)C(=O)C1                   CN(C)C1C=C(O)N(Cl)CC1                     0.824             0.839             <1
CCC(=O)N(C)CO                           CC=C(O)N(C)CO                             1.063             1.086             <1
CC(CC(N)=O)(C[N+](=O)[O-])c1c(O)ccn1CO  CC(CC(N)=O)(C[N+](=O)[O-])C1C(=O)C=CN1CO  -0.160            -0.165            >99
CC(CC(N)=O)(C[N+](=O)[O-])c1c(O)ccn1CO  CC(C=[N+]([O-])O)(CC(N)=O)c1c(O)ccn1CO    0.434             0.409             <1
CC(CC(N)=O)(C[N+](=O)[O-])c1c(O)ccn1CO  CC(C=[N+]([O-])O)(CC(=N)O)C1C(=O)C=CN1CO  1.132             1.086             <1
CC(CC(N)=O)(C[N+](=O)[O-])c1c(O)ccn1CO  CC(C=C(N)O)(C=[N+]([O-])O)C1C(=O)C=CN1CO  1.468             1.422             <1
CC(=O)N1CCOC(c2ccccc2)C1                C=C(O)N1CCOC(c2ccccc2)C1                  1.042             1.067             <1
O=C(CC1CC1)Nc1cccc(C(F)(F)F)c1          OC(=CC1CC1)Nc1cccc(C(F)(F)F)c1            1.003             1.007             <1
O=C(CC1CC1)Nc1cccc(C(F)(F)F)c1          OC(CC1CC1)=Nc1cccc(C(F)(F)F)c1            0.466             0.476             <1